Enthalpies of homolysis of COc1cnsn1, computed (isolated molecules, 298.15 K, machine-learned potential, ±0.4 kcal/mol):

| bond | radicals formed | enthalpy of homolysis (kcal/mol) |
| --- | --- | --- |
| C-O | methyl radical ([CH3]) + [O]c1cnsn1 | 69.2 |
| C-H | [CH2]Oc1cnsn1 + hydrogen atom ([H]) | 99.2 |
| C-O | methoxy radical (C[O]) + [c]1cnsn1 | 106.3 |
| C-H | COc1[c]nsn1 + hydrogen atom ([H]) | 113.8 |